## Calculated enthalpies of isomers (gas phase, 298.15 K)

### C15H21O2PS (±1.2 kJ/mol)

{"isomer": "C[P@](C1CCCCC1)[C@@H](O)C(=O)c1cccc(S)c1", "relative_enthalpy_kj_per_mol": 0}
{"isomer": "C[P@](C1CCCCC1)[C@H](O)C(=O)c1cccc(S)c1", "relative_enthalpy_kj_per_mol": 2}

### C7H14N2S2 (±0.9 kJ/mol)

{"isomer": "C1C[C@H]2SCNC[C@@H]2NCS1", "relative_enthalpy_kj_per_mol": 0}
{"isomer": "C1C[C@H]2SCNC[C@H]2NCS1", "relative_enthalpy_kj_per_mol": 3}

### C7H8O3 (±1.9 kJ/mol)

{"isomer": "O=COCCc1ccco1", "relative_enthalpy_kj_per_mol": 0}
{"isomer": "O=C=C(CC1CC1)C(=O)O", "relative_enthalpy_kj_per_mol": 34}
{"isomer": "C=C/C=C(\\CO)C(=O)C=O", "relative_enthalpy_kj_per_mol": 114}
{"isomer": "OOCOc1ccccc1", "relative_enthalpy_kj_per_mol": 228}

### C12H11NO3 (±1.1 kJ/mol)

{"isomer": "CC(=O)[C@H]1C(=O)NC(=O)[C@@H]1c1ccccc1", "relative_enthalpy_kj_per_mol": 0}
{"isomer": "CC(=O)[C@H]1C(=O)NC(=O)[C@H]1c1ccccc1", "relative_enthalpy_kj_per_mol": 12}

### C10H20N4O3S (±1.2 kJ/mol)

{"isomer": "COC(=O)/C(=N\\O)[C@]1(NN)C[C@@H](C)CCN(C)S1", "relative_enthalpy_kj_per_mol": 0}
{"isomer": "COC(=O)/C(=N/O)[C@]1(NN)C[C@@H](C)CCN(C)S1", "relative_enthalpy_kj_per_mol": 5}
{"isomer": "COC(=O)/C(=N/O)[C@]1(NN)C[C@H](C)CCN(C)S1", "relative_enthalpy_kj_per_mol": 7}
{"isomer": "COC(=O)/C(=N\\O)[C@]1(NN)C[C@H](C)CCN(C)S1", "relative_enthalpy_kj_per_mol": 16}

### C6H7NO5S (±2 kJ/mol)

{"isomer": "CC(=O)Oc1nc(S(C)(=O)=O)co1", "relative_enthalpy_kj_per_mol": 0}
{"isomer": "CC(=O)Oc1coc(S(C)(=O)=O)n1", "relative_enthalpy_kj_per_mol": 23}
{"isomer": "COC(=O)c1cnc(S(C)(=O)=O)o1", "relative_enthalpy_kj_per_mol": 32}
{"isomer": "CC(=O)Oc1cc(S(C)(=O)=O)no1", "relative_enthalpy_kj_per_mol": 108}
{"isomer": "CC(=O)Oc1cc(S(C)(=O)=O)on1", "relative_enthalpy_kj_per_mol": 118}
{"isomer": "COC(=O)c1cc(S(C)(=O)=O)no1", "relative_enthalpy_kj_per_mol": 122}
{"isomer": "COC(=O)c1cc(S(C)(=O)=O)on1", "relative_enthalpy_kj_per_mol": 128}